Calculated bonds broken and formed (gas phase, 298.15 K, bond dissociation enthalpies in kJ/mol, machine-learned potential, ±1.8 kJ/mol)

O=CCCOO + C -> CCCC=O + OO: ΔH -8.2 kJ/mol
  broken: C-O in O=CCCOO 291.7, C-H in C 438.0
  formed: C-C in CCCC=O 374.1, O-H in OO 363.8